Reaction enthalpies from bond strengths (calculated, isolated molecules, 298.15 K, bond dissociation enthalpies in kJ/mol, from a machine-learned potential, ±2 kJ/mol)

CN(C)c1cncnn1 + hydrogen chloride (Cl) -> CN(CCl)c1cncnn1 + hydrogen ([H][H]): ΔH 53 kJ/mol
  broken: C-H in CN(C)c1cncnn1 381, Cl-H in hydrogen chloride (Cl) 431
  formed: C-Cl in CN(CCl)c1cncnn1 324, H-H in hydrogen ([H][H]) 435